Computed forces (±0.00018 hartree/bohr), one bond to hydrogen stretched or pressed. Atoms in the order of the SMILES, hydrogens last

| molecule | bond | relaxed length (bohr) | length (bohr) | force on H, away from its neighbour (hartree/bohr) | energy above the relaxed shape (hartree) |
| --- | --- | --- | --- | --- | --- |
| C[S@](=O)[C@@H](O)/C=C/C(=O)c1ccc(F)cc1 | C15–H26 | 2.039 | 2.448 | -0.0827 | 0.0205 |
| Oc1cc(-c2ccc(Cl)cc2)ccn1 | C10–H19 | 2.040 | 2.653 | -0.0941 | 0.0388 |